## Conformers (computed, isolated molecules, atoms numbered as in the SMILES, hydrogens last, ±0.1 kcal/mol)

### O=C(N[C@@H]1CCCCC[C@H]2CCC[C@@H]21)N[C@H]1CO[C@H]2CNC[C@H]12

conformer	shape	relative energy (kcal/mol)
1	O1-C2-N3-C4 7°; C2-N3-C4-C5 -76°; O1-C2-N15-C16 10°; C2-N15-C16-C17 60°	0.00
2	O1-C2-N3-C4 16°; C2-N3-C4-C5 -168°; O1-C2-N15-C16 -15°; C2-N15-C16-C17 171°	0.82
3	O1-C2-N3-C4 -155°; C2-N3-C4-C5 -169°; O1-C2-N15-C16 -13°; C2-N15-C16-C17 69°	0.89
4	O1-C2-N3-C4 -151°; C2-N3-C4-C5 -172°; O1-C2-N15-C16 -11°; C2-N15-C16-C17 175°	1.42
5	O1-C2-N3-C4 161°; C2-N3-C4-C5 -63°; O1-C2-N15-C16 12°; C2-N15-C16-C17 174°	1.54

### O=C(NC1CCCCCCC1)[C@]12CCCCC[C@H]1CCC2

conformer	shape	relative energy (kcal/mol)
1	O1-C2-N3-C4 6°; C2-N3-C4-C5 -164°; O1-C2-C12-C13 122°	0.00
2	O1-C2-N3-C4 1°; C2-N3-C4-C5 -73°; O1-C2-C12-C13 76°	0.60
3	O1-C2-N3-C4 -5°; C2-N3-C4-C5 -80°; O1-C2-C12-C13 -117°	1.50
4	O1-C2-N3-C4 -4°; C2-N3-C4-C5 155°; O1-C2-C12-C13 93°	2.11
5	O1-C2-N3-C4 2°; C2-N3-C4-C5 112°; O1-C2-C12-C13 -113°	2.64

### O=C(NC1CCCCCCC1)[C@]12CCCCC[C@@H]1CCC2

conformer	shape	relative energy (kcal/mol)
1	O1-C2-N3-C4 4°; C2-N3-C4-C5 -157°; O1-C2-C12-C13 144°	0.00
2	O1-C2-N3-C4 0°; C2-N3-C4-C5 -156°; O1-C2-C12-C13 25°	1.81
3	O1-C2-N3-C4 -7°; C2-N3-C4-C5 -71°; O1-C2-C12-C13 -19°	2.10
4	O1-C2-N3-C4 -3°; C2-N3-C4-C5 163°; O1-C2-C12-C13 129°	2.82
5	O1-C2-N3-C4 5°; C2-N3-C4-C5 83°; O1-C2-C12-C13 130°	3.58

### O=C(NC1CCCCCCC1)NC1CC1

conformer	shape	relative energy (kcal/mol)
1	O1-C2-N3-C4 13°; C2-N3-C4-C5 -157°; O1-C2-N12-C13 164°; C2-N12-C13-C14 153°	0.00
2	O1-C2-N3-C4 6°; C2-N3-C4-C5 -81°; O1-C2-N12-C13 162°; C2-N12-C13-C14 84°	0.68
3	O1-C2-N3-C4 10°; C2-N3-C4-C5 -160°; O1-C2-N12-C13 10°; C2-N12-C13-C14 -86°	2.00
4	O1-C2-N3-C4 3°; C2-N3-C4-C5 153°; O1-C2-N12-C13 159°; C2-N12-C13-C14 154°	2.05